Molecules relaxed and distorted: calculated positions (Å); atoms in the order of the SMILES, hydrogens last

**N#CC/C=C\[C@@H](O)C#N**

2.64 eV higher:
atom x y z
N1 0.87 -0.22 2.39
C2 1.02 0.33 1.41
C3 1.42 0.91 -0.02
C4 0.88 0.05 -1.04
C5 -0.37 -0.67 -1.19
C6 -1.41 -0.51 -0.23
O7 -1.44 -1.40 0.80
C8 -1.61 0.85 0.14
N9 -1.65 1.92 0.72
H10 2.50 1.23 -0.08
H11 1.08 1.80 0.04
H12 1.68 -0.43 -1.66
H13 -0.12 -1.31 -1.91
H14 -2.32 -0.72 -0.81
H15 -0.72 -1.12 1.45

Relaxed:
atom x y z
N1 0.86 -0.31 2.42
C2 1.15 0.23 1.43
C3 1.45 0.82 0.13
C4 1.01 -0.11 -0.99
C5 -0.19 -0.66 -1.15
C6 -1.42 -0.50 -0.28
O7 -1.52 -1.45 0.75
C8 -1.55 0.89 0.22
N9 -1.64 1.98 0.58
H10 2.52 0.98 0.07
H11 0.96 1.79 0.07
H12 1.78 -0.35 -1.71
H13 -0.32 -1.34 -1.99
H14 -2.29 -0.67 -0.91
H15 -0.80 -1.30 1.38

**CS(=O)(=O)[C@@H](C=O)/C=C/[C@H]1CO1**

Relaxed:
atom x y z
C1 -2.56 -0.45 -0.50
S2 -1.32 -1.06 -1.59
O3 -1.77 -0.91 -2.94
O4 -0.88 -2.33 -1.11
C5 0.05 0.11 -1.38
C6 -0.37 1.40 -2.07
O7 -0.79 2.36 -1.46
C8 0.42 0.28 0.06
C9 1.20 -0.59 0.70
C10 1.56 -0.43 2.13
C11 2.42 0.67 2.58
O12 1.01 0.69 2.81
H13 -2.81 0.58 -0.78
H14 -3.42 -1.10 -0.65
H15 -2.20 -0.51 0.52
H16 0.83 -0.38 -1.96
H17 -0.29 1.40 -3.16
H18 0.01 1.14 0.57
H19 1.59 -1.46 0.20
H20 1.57 -1.34 2.71
H21 3.02 0.55 3.47
H22 2.77 1.38 1.85

1.86 eV higher:
atom x y z
C1 -2.55 -0.47 -0.51
S2 -1.27 -1.09 -1.58
O3 -1.79 -0.99 -2.91
O4 -0.88 -2.36 -1.04
C5 0.05 0.01 -1.40
C6 -0.34 1.41 -2.17
O7 -0.78 2.39 -1.42
C8 0.43 0.22 0.05
C9 1.20 -0.61 0.64
C10 1.61 -0.41 2.14
C11 2.43 0.72 2.54
O12 1.02 0.72 2.79
H13 -2.81 0.52 -0.72
H14 -3.41 -1.09 -0.62
H15 -2.21 -0.46 0.56
H16 0.85 -0.38 -1.94
H17 -0.27 1.41 -3.13
H18 0.00 1.19 0.58
H19 1.56 -1.46 0.16
H20 1.55 -1.35 2.72
H21 3.00 0.55 3.49
H22 2.69 1.40 1.89